## Bond dissociation enthalpies of C#CCC=COC(C=C)CC(C)=O (calculated, isolated molecules, 298.15 K, machine-learned potential, ±0.6 kcal/mol)

bond	radicals formed	bond dissociation enthalpy (kcal/mol)
C-O	C#CCC=C[O] + C=C[CH]CC(C)=O	49.6
C-C	C#CCC=CO[CH]C=C + [CH2]C(C)=O	67.9
C-H	C#C[CH]C=COC(C=C)CC(C)=O + hydrogen atom ([H])	77.7
C-H	C#CCC=CO[C](C=C)CC(C)=O + hydrogen atom ([H])	84.3
C-C	C#CCC=COC([CH2])C=C + acetyl radical (C[C]=O)	85.5
C-C	C#CCC=COC(C=C)C[C]=O + methyl radical ([CH3])	85.7
C-C	C#C[CH2] + [CH]=COC(C=C)CC(C)=O	90.6
C-H	C#CCC=COC([CH]C(C)=O)C=C + hydrogen atom ([H])	94.1
C-H	C#CCC=COC(C=C)CC([CH2])=O + hydrogen atom ([H])	97.1
C-C	C#CCC=CO[CH]CC(C)=O + vinyl radical ([CH]=C)	98.0
C-O	[CH]=CCC#C + C=CC([O])CC(C)=O	101.4
C-C	[C]#C + [CH2]C=COC(C=C)CC(C)=O	108.2
C-H	C#CCC=COC([C]=C)CC(C)=O + hydrogen atom ([H])	108.5
C-H	C#CCC=[C]OC(C=C)CC(C)=O + hydrogen atom ([H])	109.6
C-H	[CH]=CC(CC(C)=O)OC=CCC#C + hydrogen atom ([H])	111.4
C-H	C#CC[C]=COC(C=C)CC(C)=O + hydrogen atom ([H])	111.6
C-H	[C]#CCC=COC(C=C)CC(C)=O + hydrogen atom ([H])	133.2